Conformers, calculated (isolated molecules, atoms numbered as in the SMILES, hydrogens last, ±0.4 kJ/mol)

N[C@H]1C[C@H]1Br:

| conformer | shape | energy above the lowest (kJ/mol) |
| --- | --- | --- |
| 1 | H6-N1-C2-C3 -148° | 0.00 |
| 2 | H6-N1-C2-C3 -54° | 3.50 |

11
N[C@H]1C[C@H]1Br conformer 1, 0.00 kJ/mol
N -1.2470 -0.9897 0.3214
C 0.1337 -0.6252 0.2375
C 0.6321 0.0788 -0.9868
C 0.6383 0.7961 0.3319
Br -0.6067 2.2099 0.6236
H -1.5611 -0.9546 1.2830
H -1.8193 -0.3344 -0.1941
H 0.7910 -1.3625 0.6778
H 1.5821 -0.2022 -1.4156
H -0.1199 0.3847 -1.7003
H 1.5769 0.9990 0.8215

11
N[C@H]1C[C@H]1Br conformer 2, 3.50 kJ/mol
N 0.3787 1.5811 -0.0800
C 0.5297 0.1913 -0.3911
C 0.2645 -0.9174 0.6091
C -0.6690 -0.6891 -0.5403
Br -2.4175 0.0050 -0.2059
H -0.5412 1.7678 0.2971
H 1.0610 1.8723 0.6057
H 1.3073 0.0005 -1.1187
H 0.8715 -1.8108 0.5944
H -0.0858 -0.6035 1.5813
H -0.6991 -1.3972 -1.3514

N[C@H]1C[C@H]1C(=O)O:

| conformer | shape | energy above the lowest (kJ/mol) |
| --- | --- | --- |
| 1 | H8-N1-C2-C3 -155°; C3-C4-C5-O6 23°; C4-C5-O7-H14 -179°; hydrogen bond N1-H···O6 2.26 Å | 0.00 |
| 2 | H8-N1-C2-C3 75°; C3-C4-C5-O6 -127°; C4-C5-O7-H14 12°; hydrogen bond O7-H···N1 1.79 Å | 2.25 |
| 3 | H8-N1-C2-C3 -36°; C3-C4-C5-O6 28°; C4-C5-O7-H14 -180°; hydrogen bond N1-H···O6 2.15 Å | 4.70 |
| 4 | H8-N1-C2-C3 77°; C3-C4-C5-O6 -4°; C4-C5-O7-H14 -180° | 11.98 |
| 5 | H8-N1-C2-C3 -33°; C3-C4-C5-O6 -152°; C4-C5-O7-H14 179° | 14.24 |

14
N[C@H]1C[C@H]1C(=O)O conformer 1, 0.00 kJ/mol
N -0.7276 -1.4879 -0.9400
C -0.4430 -1.0550 0.3880
C 0.9487 -0.8212 0.8129
C 0.0231 0.3786 0.7473
C 0.2071 1.3079 -0.3697
O 0.7319 1.0434 -1.4277
O -0.3190 2.5242 -0.1166
H -1.6671 -1.2265 -1.2068
H -0.0947 -1.0491 -1.5971
H -1.1124 -1.4740 1.1250
H 1.7017 -0.8562 0.0385
H 1.2628 -1.1433 1.7930
H -0.3470 0.8084 1.6641
H -0.1646 3.0507 -0.9110

14
N[C@H]1C[C@H]1C(=O)O conformer 2, 2.25 kJ/mol
N 1.0899 -0.5501 1.0581
C -0.1294 -0.9046 0.3698
C -1.2630 0.0542 0.4803
C -0.5307 -0.0861 -0.8385
C 0.2587 1.0717 -1.3636
O 0.0784 1.4996 -2.4725
O 1.1495 1.6262 -0.5318
H 0.9912 -0.6833 2.0550
H 1.8627 -1.1214 0.7436
H -0.3805 -1.9558 0.3111
H -1.0753 0.9622 1.0346
H -2.2681 -0.3309 0.5376
H -1.0486 -0.6112 -1.6252
H 1.2652 1.0294 0.2413

14
N[C@H]1C[C@H]1C(=O)O conformer 3, 4.70 kJ/mol
N -0.2048 -1.8494 -0.0268
C -0.8880 -0.6517 -0.4208
C -1.2591 0.4477 0.5157
C -0.1340 0.6611 -0.4847
C 1.2388 0.7021 0.0474
O 1.6285 0.1418 1.0452
O 2.0537 1.4508 -0.7195
H 0.4739 -1.6433 0.6961
H -0.8689 -2.5091 0.3557
H -1.5458 -0.8043 -1.2647
H -0.9374 0.3374 1.5411
H -2.1681 1.0064 0.3532
H -0.3123 1.2966 -1.3366
H 2.9233 1.4138 -0.3014

14
N[C@H]1C[C@H]1C(=O)O conformer 4, 11.98 kJ/mol
N 0.7361 -1.5203 -0.3312
C 0.6313 -0.5465 0.7134
C 1.1552 0.8230 0.4407
C -0.3284 0.6132 0.5083
C -1.0915 0.6669 -0.7608
O -0.6581 0.9304 -1.8499
O -2.3967 0.3727 -0.5509
H 1.6786 -1.8768 -0.3982
H 0.1176 -2.3017 -0.1658
H 0.6884 -0.8832 1.7429
H 1.5370 0.9934 -0.5549
H 1.6283 1.3665 1.2428
H -0.8771 0.9340 1.3799
H -2.8206 0.4283 -1.4161

N[C@H]1C[C@@H]1C(=O)O:

| conformer | shape | energy above the lowest (kJ/mol) |
| --- | --- | --- |
| 1 | H8-N1-C2-C3 -159°; C3-C4-C5-O6 -31°; C4-C5-O7-H14 180° | 0.00 |
| 2 | H8-N1-C2-C3 84°; C3-C4-C5-O6 148°; C4-C5-O7-H14 -179° | 4.54 |
| 3 | H8-N1-C2-C3 -145°; C3-C4-C5-O6 -28°; C4-C5-O7-H14 179° | 6.13 |
| 4 | H8-N1-C2-C3 82°; C3-C4-C5-O6 -30°; C4-C5-O7-H14 179° | 10.67 |

14
N[C@H]1C[C@@H]1C(=O)O conformer 1, 0.00 kJ/mol
N -0.7685 -1.9100 -0.6480
C -0.7123 -0.6540 0.0440
C 0.2161 -0.5629 1.1966
C 0.5817 0.1186 -0.1051
C 0.4693 1.5858 -0.1422
O -0.3288 2.2407 0.4825
O 1.3674 2.1457 -0.9793
H -1.1336 -1.7902 -1.5829
H -1.3798 -2.5523 -0.1625
H -1.5966 -0.0292 0.0992
H 0.7845 -1.4470 1.4386
H -0.0569 0.0895 2.0111
H 1.3472 -0.3321 -0.7142
H 1.2106 3.0974 -0.9377

14
N[C@H]1C[C@@H]1C(=O)O conformer 2, 4.54 kJ/mol
N -1.3235 -0.2945 1.6687
C -0.3369 -0.5044 0.6472
C -0.8291 -0.6172 -0.7493
C -0.1371 0.6555 -0.3051
C 1.2122 0.9764 -0.7977
O 1.6335 2.0884 -0.9908
O 1.9700 -0.1263 -1.0153
H -1.7262 -1.1755 1.9574
H -0.9095 0.1339 2.4854
H 0.5611 -1.0634 0.8823
H -0.2872 -1.2570 -1.4269
H -1.8941 -0.5376 -0.8994
H -0.7564 1.5200 -0.1327
H 2.8233 0.2016 -1.3239

14
N[C@H]1C[C@@H]1C(=O)O conformer 3, 6.13 kJ/mol
N 1.1714 1.6947 0.8802
C 0.8703 0.3759 0.4190
C 0.0334 -0.5169 1.2421
C -0.5272 -0.0121 -0.0750
C -0.5865 -0.9714 -1.1854
O 0.1536 -1.9139 -1.3310
O -1.5639 -0.6747 -2.0688
H 1.2224 2.3512 0.1139
H 0.4730 2.0274 1.5298
H 1.6735 -0.0974 -0.1279
H 0.2889 -1.5644 1.2775
H -0.4124 -0.1043 2.1354
H -1.2887 0.7511 -0.0486
H -1.5078 -1.3453 -2.7610

14
N[C@H]1C[C@@H]1C(=O)O conformer 4, 10.67 kJ/mol
N -2.0412 -0.1512 -0.7704
C -0.6543 -0.4774 -0.5815
C 0.4651 0.3105 -1.1705
C 0.1584 0.4169 0.3152
C 1.0995 -0.2397 1.2397
O 1.7429 -1.2282 0.9896
O 1.1668 0.3905 2.4298
H -2.3623 -0.5083 -1.6611
H -2.1719 0.8519 -0.7923
H -0.4717 -1.5336 -0.4457
H 0.2130 1.1738 -1.7680
H 1.3772 -0.2075 -1.4261
H -0.3142 1.3167 0.6775
H 1.7928 -0.1143 2.9640

N[C@H]1C[C@H]1C1CC1:

| conformer | shape | energy above the lowest (kJ/mol) |
| --- | --- | --- |
| 1 | H8-N1-C2-C3 86°; C3-C4-C5-C6 -110° | 0.00 |
| 2 | H8-N1-C2-C3 68°; C3-C4-C5-C6 -68° | 5.36 |
| 3 | H8-N1-C2-C3 -30°; C3-C4-C5-C6 -73° | 6.41 |
| 4 | H8-N1-C2-C3 -129°; C3-C4-C5-C6 -116° | 7.95 |
| 5 | H8-N1-C2-C3 -87°; C3-C4-C5-C6 -127° | 9.07 |

18
N[C@H]1C[C@H]1C1CC1 conformer 1, 0.00 kJ/mol
N -0.6088 0.2639 2.1641
C -1.1216 0.8468 0.9531
C -0.2409 1.8519 0.2655
C -0.4312 0.4840 -0.3333
C 0.6851 -0.4994 -0.3472
C 1.3263 -0.8519 -1.6581
C 0.4494 -1.8542 -0.9540
H -0.8304 0.8449 2.9605
H -1.0193 -0.6456 2.3262
H -2.1905 1.0203 0.8819
H -0.7024 2.7005 -0.2158
H 0.7120 2.0399 0.7382
H -1.0754 0.4347 -1.2031
H 1.3304 -0.4668 0.5179
H 0.9314 -0.3800 -2.5460
H 2.3898 -1.0341 -1.6750
H -0.5267 -2.0442 -1.3763
H 0.9227 -2.7105 -0.4986

18
N[C@H]1C[C@H]1C1CC1 conformer 2, 5.36 kJ/mol
N -1.5748 -1.6020 -0.0638
C -1.3219 -0.6322 0.9689
C 0.0459 -0.4255 1.5744
C -0.5405 0.6025 0.6356
C 0.0029 0.8378 -0.7356
C 1.3697 1.4424 -0.8952
C 1.1260 0.0235 -1.3225
H -1.4725 -2.5418 0.2951
H -0.9104 -1.4938 -0.8176
H -2.1647 -0.4957 1.6321
H 0.1229 -0.1701 2.6209
H 0.8359 -1.0601 1.2001
H -0.8919 1.5081 1.1139
H -0.7375 1.1714 -1.4515
H 1.5173 2.1883 -1.6607
H 1.9387 1.5912 0.0106
H 1.0892 -0.1850 -2.3813
H 1.5657 -0.7591 -0.7234

18
N[C@H]1C[C@H]1C1CC1 conformer 3, 6.41 kJ/mol
N 0.7146 -2.0189 0.8503
C -0.2635 -1.0975 1.3686
C 0.1451 0.3141 1.6318
C -0.8596 0.0192 0.5408
C -0.5271 0.1621 -0.9061
C -0.3764 1.5304 -1.5115
C 0.8169 0.6250 -1.3988
H 1.3928 -1.5258 0.2856
H 0.2704 -2.6926 0.2390
H -0.9174 -1.5539 2.0984
H 1.1474 0.5873 1.3340
H -0.2020 0.7991 2.5308
H -1.8844 0.2757 0.7813
H -1.0110 -0.5680 -1.5436
H -0.4233 2.3677 -0.8312
H -0.7925 1.7092 -2.4906
H 1.1979 0.1752 -2.3031
H 1.5724 0.8916 -0.6756

18
N[C@H]1C[C@H]1C1CC1 conformer 4, 7.95 kJ/mol
N -1.9875 -1.3184 0.2245
C -1.5930 -0.0370 0.7487
C -0.5736 0.0348 1.8439
C -0.2391 0.5771 0.4763
C 0.7491 -0.1258 -0.3857
C 2.0264 0.5709 -0.7588
C 0.9583 0.3514 -1.7969
H -1.9241 -1.3327 -0.7847
H -1.3955 -2.0568 0.5751
H -2.4159 0.6606 0.8261
H -0.7336 0.7215 2.6607
H -0.0951 -0.8950 2.1221
H -0.2238 1.6563 0.3796
H 0.8227 -1.1938 -0.2310
H 2.1662 1.5754 -0.3878
H 2.9286 -0.0166 -0.8313
H 0.3853 1.2103 -2.1142
H 1.1446 -0.3821 -2.5665

N[C@H]1C[C@@H]1[C@@H]1CO1:

| conformer | shape | energy above the lowest (kJ/mol) |
| --- | --- | --- |
| 1 | H8-N1-C2-C3 85°; C3-C4-C5-C6 46° | 0.00 |
| 2 | H8-N1-C2-C3 87°; C3-C4-C5-C6 167° | 4.67 |
| 3 | H8-N1-C2-C3 87°; C3-C4-C5-C6 -61° | 5.37 |
| 4 | H8-N1-C2-C3 73°; C3-C4-C5-C6 46° | 8.42 |

16
N[C@H]1C[C@@H]1[C@@H]1CO1 conformer 1, 0.00 kJ/mol
N -0.5720 -2.2631 -1.0292
C -0.1207 -0.9033 -0.8977
C -1.1545 0.1199 -0.5319
C -0.1358 -0.3164 0.4824
C 0.9503 0.6158 0.8891
C 0.6854 2.0134 1.2245
O 1.2645 1.6596 -0.0363
H -0.9420 -2.4258 -1.9560
H 0.1936 -2.9097 -0.8939
H 0.6752 -0.5471 -1.5434
H -1.0385 1.1065 -0.9547
H -2.1637 -0.2380 -0.4001
H -0.4848 -0.9836 1.2589
H 1.8291 0.1531 1.3267
H 1.3481 2.5449 1.8945
H -0.3342 2.3736 1.1670

16
N[C@H]1C[C@@H]1[C@@H]1CO1 conformer 2, 4.67 kJ/mol
N -1.7150 -1.6529 0.3961
C -0.3845 -1.1198 0.5091
C 0.5548 -1.3990 -0.6238
C -0.0206 -0.0184 -0.4441
C 0.8606 1.0759 0.0237
C 0.4556 2.4779 -0.0486
O 1.3984 1.9407 -0.9817
H -1.7521 -2.6009 0.7453
H -2.3691 -1.1040 0.9372
H 0.0661 -1.0566 1.4954
H 1.6010 -1.5386 -0.3948
H 0.1655 -1.9896 -1.4381
H -0.7950 0.2699 -1.1410
H 1.5838 0.7986 0.7856
H 0.8628 3.1971 0.6503
H -0.5122 2.7198 -0.4706

16
N[C@H]1C[C@@H]1[C@@H]1CO1 conformer 3, 5.37 kJ/mol
N 0.0320 0.8115 -2.2354
C 0.1379 0.6860 -0.8067
C -1.0905 1.0123 -0.0126
C -0.6557 -0.4225 -0.1923
C -0.1578 -1.1950 0.9727
C 1.0193 -0.8228 1.7547
O 1.0815 -1.9036 0.8228
H 0.2388 1.7570 -2.5273
H 0.6936 0.1998 -2.6944
H 1.0888 0.9191 -0.3411
H -0.9554 1.4504 0.9655
H -1.9547 1.3442 -0.5665
H -1.2359 -0.9951 -0.9027
H -0.9139 -1.7793 1.4869
H 1.0752 -1.1126 2.7963
H 1.5968 0.0504 1.4801

16
N[C@H]1C[C@@H]1[C@@H]1CO1 conformer 4, 8.42 kJ/mol
N -0.0950 -1.9229 -1.7307
C -0.2169 -0.6168 -1.1392
C -1.2055 -0.2916 -0.0473
C 0.2684 -0.4046 0.2552
C 1.0550 0.8143 0.5877
C 0.5674 1.8060 1.5439
O 0.5091 2.0542 0.1348
H -0.8796 -2.1089 -2.3419
H -0.1042 -2.6374 -1.0153
H -0.0098 0.1887 -1.8301
H -1.8443 -1.0898 0.3015
H -1.6336 0.7004 -0.0421
H 0.5877 -1.2959 0.7826
H 2.1273 0.7362 0.4423
H 1.2688 2.4262 2.0858
H -0.3950 1.6416 2.0126

N[C@H]1C[C@H]1CF:

| conformer | shape | energy above the lowest (kJ/mol) |
| --- | --- | --- |
| 1 | H7-N1-C2-C3 85°; C3-C4-C5-F6 152° | 0.00 |
| 2 | H7-N1-C2-C3 79°; C3-C4-C5-F6 -80° | 4.85 |
| 3 | H7-N1-C2-C3 84°; C3-C4-C5-F6 23° | 13.97 |
| 4 | H7-N1-C2-C3 -150°; C3-C4-C5-F6 17° | 15.13 |
| 5 | H7-N1-C2-C3 -24°; C3-C4-C5-F6 -79° | 17.72 |

14
N[C@H]1C[C@H]1CF conformer 1, 0.00 kJ/mol
N 1.6467 0.1940 -0.3315
C 0.6936 0.0516 0.7345
C -0.4129 1.0619 0.7840
C -0.7043 -0.3557 0.3602
C -1.0403 -0.6168 -1.0670
F -0.6701 -1.9191 -1.4073
H 2.3710 0.8512 -0.0786
H 2.0885 -0.6916 -0.5386
H 1.0406 -0.3227 1.6913
H -0.7757 1.3931 1.7439
H -0.4022 1.8091 0.0039
H -1.2242 -0.9797 1.0733
H -0.4987 0.0589 -1.7239
H -2.1120 -0.5342 -1.2441

14
N[C@H]1C[C@H]1CF conformer 2, 4.85 kJ/mol
N 0.5830 -1.4294 -0.7952
C 0.6939 0.0054 -0.7562
C -0.5706 0.7895 -0.9153
C 0.1085 0.7358 0.4265
C -0.5427 -0.0282 1.5283
F -1.5606 0.7394 2.0939
H 0.5032 -1.7500 -1.7504
H 1.4047 -1.8645 -0.3990
H 1.5872 0.4569 -1.1738
H -0.5402 1.7128 -1.4716
H -1.4791 0.2134 -1.0120
H 0.6368 1.6256 0.7392
H 0.1595 -0.2578 2.3298
H -0.9836 -0.9487 1.1560

14
N[C@H]1C[C@H]1CF conformer 3, 13.97 kJ/mol
N 0.3417 -1.6674 0.5792
C 0.9468 -0.5080 -0.0225
C 0.4131 0.1658 -1.2646
C 0.2784 0.8231 0.0888
C -1.0674 0.9796 0.7340
F -1.9822 0.0531 0.2329
H 0.6665 -2.5042 0.1132
H -0.6631 -1.6388 0.4692
H 2.0211 -0.4998 0.0972
H 1.1062 0.5903 -1.9753
H -0.4915 -0.2505 -1.6826
H 0.9226 1.6699 0.2870
H -1.0140 0.8188 1.8103
H -1.4781 1.9680 0.5331

14
N[C@H]1C[C@H]1CF conformer 4, 15.13 kJ/mol
N -0.0675 -0.9557 1.5735
C -0.3526 0.3326 1.0012
C 0.7486 1.1146 0.3640
C -0.3825 0.5887 -0.4867
C -0.1391 -0.5208 -1.4678
F 1.0584 -1.1839 -1.2050
H -0.8812 -1.5548 1.5209
H 0.6724 -1.4161 1.0611
H -1.0603 0.9001 1.5891
H 1.6985 0.6119 0.2589
H 0.8065 2.1765 0.5437
H -1.1039 1.3125 -0.8441
H -0.0698 -0.1318 -2.4826
H -0.9275 -1.2737 -1.4263